Computed bond lengths and angles (isolated molecules, atoms numbered as in the SMILES, hydrogens last)

N[C@H]1C[C@@](Cl)(Nc2nncc3ccccc23)c2nsnc21

| bond | length (Å) |
| --- | --- |
| N1-C2 | 1.455 |
| C2-C3 | 1.557 |
| C3-C4 | 1.556 |
| C4-Cl5 | 1.799 |
| C4-N6 | 1.452 |
| N6-C7 | 1.379 |
| C7:N8 | 1.311 |
| N8:N9 | 1.365 |
| N9:C10 | 1.302 |
| C10:C11 | 1.425 |
| C11:C12 | 1.408 |
| C12:C13 | 1.375 |
| C13:C14 | 1.407 |
| C14:C15 | 1.377 |
| C15:C16 | 1.408 |
| C4-C17 | 1.499 |
| C17:N18 | 1.314 |
| N18:S19 | 1.638 |
| S19:N20 | 1.639 |
| N20:C21 | 1.317 |
| C21-C2 | 1.505 |
| C16:C7 | 1.438 |
| C21:C17 | 1.404 |
| C16:C11 | 1.401 |
| N1-H22 | 1.015 |
| N1-H23 | 1.012 |
| C2-H24 | 1.090 |
| C3-H25 | 1.086 |
| C3-H26 | 1.086 |
| N6-H27 | 1.007 |
| C10-H28 | 1.083 |
| C12-H29 | 1.082 |
| C13-H30 | 1.080 |
| C14-H31 | 1.080 |
| C15-H32 | 1.081 |

| angle | value (degrees) |
| --- | --- |
| N1-C2-C3 | 110.8 |
| N1-C2-C21 | 115.7 |
| C3-C2-C21 | 102.4 |
| C2-C3-C4 | 109.7 |
| C3-C4-Cl5 | 110.6 |
| C3-C4-N6 | 114.0 |
| C3-C4-C17 | 103.3 |
| Cl5-C4-N6 | 104.7 |
| Cl5-C4-C17 | 109.0 |
| N6-C4-C17 | 115.4 |
| C4-N6-C7 | 119.9 |
| N6-C7-N8 | 117.3 |
| N6-C7-C16 | 119.2 |
| N8-C7-C16 | 123.5 |

CCCCCO[N+](=O)[O-]

| bond | length (Å) |
| --- | --- |
| C1-C2 | 1.521 |
| C2-C3 | 1.522 |
| C3-C4 | 1.522 |
| C4-C5 | 1.511 |
| C5-O6 | 1.444 |
| O6-N7 | 1.397 |
| N7=O8 | 1.199 |
| N7-O9 | 1.207 |
| C1-H10 | 1.090 |
| C1-H11 | 1.089 |
| C1-H12 | 1.090 |
| C2-H13 | 1.093 |
| C2-H14 | 1.093 |
| C3-H15 | 1.094 |
| C3-H16 | 1.091 |
| C4-H17 | 1.093 |
| C4-H18 | 1.092 |
| C5-H19 | 1.089 |
| C5-H20 | 1.088 |

| angle | value (degrees) |
| --- | --- |
| C1-C2-C3 | 112.5 |
| C2-C3-C4 | 112.4 |
| C3-C4-C5 | 113.7 |
| C4-C5-O6 | 105.7 |
| C5-O6-N7 | 113.4 |
| O6-N7-O8 | 113.0 |
| O6-N7-O9 | 117.6 |
| O8-N7-O9 | 129.4 |

CC(=O)N[C@H]1C(=O)OC[C@H]1[Si](C)(C)C

| bond | length (Å) |
| --- | --- |
| C1-C2 | 1.506 |
| C2=O3 | 1.219 |
| C2-N4 | 1.362 |
| N4-C5 | 1.437 |
| C5-C6 | 1.517 |
| C6=O7 | 1.199 |
| C6-O8 | 1.341 |
| O8-C9 | 1.448 |
| C9-C10 | 1.536 |
| C10-Si11 | 1.900 |
| Si11-C12 | 1.868 |
| Si11-C13 | 1.866 |
| Si11-C14 | 1.871 |
| C10-C5 | 1.530 |
| C1-H15 | 1.087 |
| C1-H16 | 1.088 |
| C1-H17 | 1.087 |
| N4-H18 | 1.008 |
| C5-H19 | 1.097 |
| C9-H20 | 1.091 |
| C9-H21 | 1.087 |
| C10-H22 | 1.091 |
| C12-H23 | 1.092 |
| C12-H24 | 1.091 |
| C12-H25 | 1.091 |
| C13-H26 | 1.090 |
| C13-H27 | 1.092 |
| C13-H28 | 1.090 |
| C14-H29 | 1.091 |
| C14-H30 | 1.091 |
| C14-H31 | 1.091 |

| angle | value (degrees) |
| --- | --- |
| C1-C2-O3 | 122.6 |
| C1-C2-N4 | 115.9 |
| O3-C2-N4 | 121.4 |
| C2-N4-C5 | 119.6 |
| N4-C5-C6 | 109.0 |
| N4-C5-C10 | 118.7 |
| C6-C5-C10 | 102.3 |
| C5-C6-O7 | 126.8 |
| C5-C6-O8 | 109.2 |
| O7-C6-O8 | 123.9 |
| C6-O8-C9 | 109.6 |
| O8-C9-C10 | 105.6 |
| C9-C10-Si11 | 112.4 |
| C9-C10-C5 | 98.9 |

CC(=O)N[C@H]1C(=O)OC[C@@H]1[Si](C)(C)C

| bond | length (Å) |
| --- | --- |
| C1-C2 | 1.506 |
| C2=O3 | 1.220 |
| C2-N4 | 1.361 |
| N4-C5 | 1.437 |
| C5-C6 | 1.522 |
| C6=O7 | 1.199 |
| C6-O8 | 1.341 |
| O8-C9 | 1.449 |
| C9-C10 | 1.527 |
| C10-Si11 | 1.897 |
| Si11-C12 | 1.863 |
| Si11-C13 | 1.861 |
| Si11-C14 | 1.873 |
| C10-C5 | 1.532 |
| C1-H15 | 1.089 |
| C1-H16 | 1.086 |
| C1-H17 | 1.087 |
| N4-H18 | 1.008 |
| C5-H19 | 1.096 |
| C9-H20 | 1.085 |
| C9-H21 | 1.092 |
| C10-H22 | 1.096 |
| C12-H23 | 1.089 |
| C12-H24 | 1.092 |
| C12-H25 | 1.091 |
| C13-H26 | 1.089 |
| C13-H27 | 1.091 |
| C13-H28 | 1.091 |
| C14-H29 | 1.091 |
| C14-H30 | 1.091 |
| C14-H31 | 1.091 |

| angle | value (degrees) |
| --- | --- |
| C1-C2-O3 | 122.6 |
| C1-C2-N4 | 115.8 |
| O3-C2-N4 | 121.6 |
| C2-N4-C5 | 120.3 |
| N4-C5-C6 | 109.0 |
| N4-C5-C10 | 118.4 |
| C6-C5-C10 | 102.0 |
| C5-C6-O7 | 126.7 |
| C5-C6-O8 | 109.4 |
| O7-C6-O8 | 123.8 |
| C6-O8-C9 | 109.4 |
| O8-C9-C10 | 106.1 |
| C9-C10-Si11 | 112.9 |
| C9-C10-C5 | 99.3 |

COC(CCF)(OC)c1ccc([N+](=O)[O-])cc1

| bond | length (Å) |
| --- | --- |
| C1-O2 | 1.420 |
| O2-C3 | 1.407 |
| C3-C4 | 1.527 |
| C4-C5 | 1.511 |
| C5-F6 | 1.388 |
| C3-O7 | 1.407 |
| O7-C8 | 1.422 |
| C3-C9 | 1.522 |
| C9:C10 | 1.396 |
| C10:C11 | 1.386 |
| C11:C12 | 1.387 |
| C12-N13 | 1.469 |
| N13=O14 | 1.222 |
| N13-O15 | 1.222 |
| C12:C16 | 1.384 |
| C16:C17 | 1.391 |
| C17:C9 | 1.392 |
| C1-H18 | 1.091 |
| C1-H19 | 1.090 |
| C1-H20 | 1.086 |
| C4-H21 | 1.089 |
| C4-H22 | 1.089 |
| C5-H23 | 1.089 |
| C5-H24 | 1.089 |
| C8-H25 | 1.091 |
| C8-H26 | 1.085 |
| C8-H27 | 1.090 |
| C10-H28 | 1.081 |
| C11-H29 | 1.078 |
| C16-H30 | 1.078 |
| C17-H31 | 1.079 |

| angle | value (degrees) |
| --- | --- |
| C1-O2-C3 | 115.0 |
| O2-C3-C4 | 112.4 |
| O2-C3-O7 | 111.5 |
| O2-C3-C9 | 106.4 |
| C4-C3-O7 | 104.7 |
| C4-C3-C9 | 110.9 |
| O7-C3-C9 | 111.1 |
| C3-C4-C5 | 112.6 |
| C4-C5-F6 | 108.7 |
| C3-O7-C8 | 114.6 |
| C3-C9-C10 | 118.2 |
| C3-C9-C17 | 122.1 |
| C10-C9-C17 | 119.6 |
| C9-C10-C11 | 120.7 |

O=C(OCC1CC1)[C@H](O)S

| bond | length (Å) |
| --- | --- |
| O1=C2 | 1.209 |
| C2-O3 | 1.325 |
| O3-C4 | 1.449 |
| C4-C5 | 1.492 |
| C5-C6 | 1.503 |
| C6-C7 | 1.502 |
| C2-C8 | 1.515 |
| C8-O9 | 1.387 |
| C8-S10 | 1.830 |
| C7-C5 | 1.504 |
| C4-H11 | 1.087 |
| C4-H12 | 1.088 |
| C5-H13 | 1.081 |
| C6-H14 | 1.079 |
| C6-H15 | 1.079 |
| C7-H16 | 1.078 |
| C7-H17 | 1.080 |
| C8-H18 | 1.087 |
| O9-H19 | 0.966 |
| S10-H20 | 1.339 |

| angle | value (degrees) |
| --- | --- |
| O1-C2-O3 | 126.3 |
| O1-C2-C8 | 121.2 |
| O3-C2-C8 | 112.5 |
| C2-O3-C4 | 116.6 |
| O3-C4-C5 | 110.8 |
| C4-C5-C6 | 119.4 |
| C4-C5-C7 | 117.8 |
| C6-C5-C7 | 59.9 |
| C5-C6-C7 | 60.1 |
| C6-C7-C5 | 60.0 |
| C2-C8-O9 | 110.1 |
| C2-C8-S10 | 107.5 |
| O9-C8-S10 | 114.4 |